Geometry (computed, gas phase, Å, at the energy minimum)

17
C2H8NO5P
P 0.3527 -1.3609 -0.8921
H -1.5779 1.3344 -0.0060
H 0.7559 1.3017 -1.2142
O 0.3440 -0.9661 0.6407
H 1.8054 -2.8351 -1.2938
H 1.7330 1.1507 0.8226
H -2.2558 0.4836 1.2525
N -1.5440 0.4815 0.5399
C 0.6947 1.4658 0.7059
O 0.9397 -2.8160 -0.8777
H 0.4950 2.2765 1.4070
H -0.2403 0.1817 2.1594
O 0.4345 1.9672 -0.5813
O -1.1502 -1.5971 -1.2521
C -0.2158 0.2967 1.0788
H -1.6699 -0.9357 -0.7474
O 1.0990 -0.4289 -1.7424
SMILES: N[C@H](CO)OP(=O)(O)O